Enthalpies of homolysis of CN=C(COC)C(C)(C)C (calculated, gas phase, 298.15 K, machine-learned potential, ±0.5 kcal/mol):

| bond | radicals formed | enthalpy of homolysis (kcal/mol) |
| --- | --- | --- |
| C-H | [CH2]C(C)(C)C(COC)=NC + [H] (hydrogen atom) | 101.3 |
| C-H | [CH2]OCC(=NC)C(C)(C)C + [H] (hydrogen atom) | 96.4 |
| C-H | [CH2]N=C(COC)C(C)(C)C + [H] (hydrogen atom) | 87.5 |
| C-H | CN=C([CH]OC)C(C)(C)C + [H] (hydrogen atom) | 83.4 |
| C-C | CN=[C]COC + C[C](C)C (tert-butyl radical) | 81.6 |
| C-O | CN=C(C[O])C(C)(C)C + [CH3] (methyl radical) | 81.5 |
| C-C | CN=[C]C(C)(C)C + [CH2]OC | 79.3 |
| C-C | CN=C(COC)[C](C)C + [CH3] (methyl radical) | 75.5 |
| C-O | [CH2]C(=NC)C(C)(C)C + C[O] (methoxy radical) | 73.3 |
| C-N | [CH3] (methyl radical) + COCC(=[N])C(C)(C)C | 70.2 |